**Conformers, calculated (isolated molecules, atoms numbered as in the SMILES, hydrogens last, machine-learned potential, ±0.004 eV)**

**C=C(OC(F)(F)F)c1nc(S(=O)(=O)Nc2ccccc2)co1**

conformer: shape | ΔE (eV)
1: C1-C2-O3-C4 83°; C2-O3-C4-F5 173°; C1-C2-C8-N9 178°; N9-C10-S11-O12 -58°; C10-S11-N14-C15 54° | 0.000
2: C1-C2-O3-C4 90°; C2-O3-C4-F5 53°; C1-C2-C8-N9 -11°; N9-C10-S11-O12 -175°; C10-S11-N14-C15 -53° | 0.018
3: C1-C2-O3-C4 -2°; C2-O3-C4-F5 -60°; C1-C2-C8-N9 -7°; N9-C10-S11-O12 -173°; C10-S11-N14-C15 -53° | 0.023
4: C1-C2-O3-C4 -82°; C2-O3-C4-F5 -52°; C1-C2-C8-N9 -4°; N9-C10-S11-O12 -175°; C10-S11-N14-C15 -54° | 0.029

**NC(=O)CCCCCC(=O)O**

1: H12-N1-C2-O3 167°; N1-C2-C4-C5 127°; C2-C4-C5-C6 -67°; C4-C5-C6-C7 -94°; C5-C6-C7-C8 65°; hydrogen bond N1-H···O10 2.11 Å | 0.000
2: H12-N1-C2-O3 8°; N1-C2-C4-C5 -154°; C2-C4-C5-C6 68°; C4-C5-C6-C7 -179°; C5-C6-C7-C8 179° | 0.036
3: H12-N1-C2-O3 9°; N1-C2-C4-C5 -155°; C2-C4-C5-C6 69°; C4-C5-C6-C7 -174°; C5-C6-C7-C8 -58° | 0.049
4: H12-N1-C2-O3 -174°; N1-C2-C4-C5 -173°; C2-C4-C5-C6 -179°; C4-C5-C6-C7 -179°; C5-C6-C7-C8 -180° | 0.052
5: H12-N1-C2-O3 10°; N1-C2-C4-C5 -147°; C2-C4-C5-C6 63°; C4-C5-C6-C7 60°; C5-C6-C7-C8 172° | 0.057

**OCCc1cc(Oc2ccccc2)no1**

1: H16-O1-C2-C3 -57°; O1-C2-C3-C4 71°; C2-C3-C4-C5 120°; C5-C6-O7-C8 175°; C6-O7-C8-C9 120° | 0.000
2: H16-O1-C2-C3 -64°; O1-C2-C3-C4 64°; C2-C3-C4-C5 -96°; C5-C6-O7-C8 -176°; C6-O7-C8-C9 -131° | 0.006
3: H16-O1-C2-C3 62°; O1-C2-C3-C4 -64°; C2-C3-C4-C5 104°; C5-C6-O7-C8 -172°; C6-O7-C8-C9 58° | 0.011
4: H16-O1-C2-C3 178°; O1-C2-C3-C4 179°; C2-C3-C4-C5 -111°; C5-C6-O7-C8 -175°; C6-O7-C8-C9 -127° | 0.046
5: H16-O1-C2-C3 177°; O1-C2-C3-C4 -180°; C2-C3-C4-C5 -115°; C5-C6-O7-C8 175°; C6-O7-C8-C9 129° | 0.048

**O=C(CCC(=O)[N+](=O)[O-])OC(F)(F)F**

1: O1-C2-C3-C4 6°; C2-C3-C4-C5 68°; C3-C4-C5-O6 9°; C4-C5-N7-O8 -8°; O1-C2-O10-C11 0° | 0.000
2: O1-C2-C3-C4 1°; C2-C3-C4-C5 -179°; C3-C4-C5-O6 1°; C4-C5-N7-O8 0°; O1-C2-O10-C11 0° | 0.042
3: O1-C2-C3-C4 -155°; C2-C3-C4-C5 59°; C3-C4-C5-O6 0°; C4-C5-N7-O8 175°; O1-C2-O10-C11 2° | 0.077
4: O1-C2-C3-C4 1°; C2-C3-C4-C5 178°; C3-C4-C5-O6 -101°; C4-C5-N7-O8 176°; O1-C2-O10-C11 1° | 0.084

**CC[C@H](C)C(=O)NCCN**

1: C1-C2-C3-C4 -177°; C2-C3-C5-O6 56°; C3-C5-N7-C8 -179°; C5-N7-C8-C9 82°; N7-C8-C9-N10 60° | 0.000
2: C1-C2-C3-C4 -64°; C2-C3-C5-O6 76°; C3-C5-N7-C8 173°; C5-N7-C8-C9 161°; N7-C8-C9-N10 56° | 0.010
3: C1-C2-C3-C4 -180°; C2-C3-C5-O6 -122°; C3-C5-N7-C8 -175°; C5-N7-C8-C9 -162°; N7-C8-C9-N10 -55° | 0.027
4: C1-C2-C3-C4 -178°; C2-C3-C5-O6 -136°; C3-C5-N7-C8 -174°; C5-N7-C8-C9 116°; N7-C8-C9-N10 57° | 0.032
5: C1-C2-C3-C4 -179°; C2-C3-C5-O6 -114°; C3-C5-N7-C8 -176°; C5-N7-C8-C9 82°; N7-C8-C9-N10 59° | 0.056

**FC(F)(F)c1c[nH]c(S[C@H]2CCC[C@@H]3CCCCC[C@H]3OC2)c1**

1: F1-C2-C5-C6 -119°; N7-C8-S9-C10 -92°; C8-S9-C10-C11 -62° | 0.000
2: F1-C2-C5-C6 3°; N7-C8-S9-C10 -87°; C8-S9-C10-C11 164° | 0.010
3: F1-C2-C5-C6 0°; N7-C8-S9-C10 -97°; C8-S9-C10-C11 67° | 0.034
4: F1-C2-C5-C6 -1°; N7-C8-S9-C10 -84°; C8-S9-C10-C11 -51° | 0.053